Conformers, computed (isolated molecules, atoms numbered as in the SMILES, hydrogens last, ±0.004 eV)

**CCC[C@H](C)CSC**

conformer	shape	energy above the lowest (eV)
1	C1-C2-C3-C4 -176°; C2-C3-C4-C5 -63°; C3-C4-C6-S7 -173°; C4-C6-S7-C8 69°	0.000
2	C1-C2-C3-C4 -174°; C2-C3-C4-C5 -62°; C3-C4-C6-S7 -62°; C4-C6-S7-C8 -67°	0.004
3	C1-C2-C3-C4 -59°; C2-C3-C4-C5 -59°; C3-C4-C6-S7 -173°; C4-C6-S7-C8 69°	0.011
4	C1-C2-C3-C4 174°; C2-C3-C4-C5 -173°; C3-C4-C6-S7 -177°; C4-C6-S7-C8 68°	0.014
5	C1-C2-C3-C4 -58°; C2-C3-C4-C5 -59°; C3-C4-C6-S7 -62°; C4-C6-S7-C8 -67°	0.015

**Fc1ccc([C@H]2C[C@@H]2/C=C/C(F)(F)F)cc1**

conformer	shape	energy above the lowest (eV)
1	C4-C5-C6-C7 -141°; C7-C8-C9-C10 145°; C9-C10-C11-F12 0°	0.000
2	C4-C5-C6-C7 54°; C7-C8-C9-C10 146°; C9-C10-C11-F12 -120°	0.004
3	C4-C5-C6-C7 147°; C7-C8-C9-C10 -85°; C9-C10-C11-F12 121°	0.054
4	C4-C5-C6-C7 55°; C7-C8-C9-C10 13°; C9-C10-C11-F12 -121°	0.067
5	C4-C5-C6-C7 -130°; C7-C8-C9-C10 -29°; C9-C10-C11-F12 -121°	0.072